**Exchange of chlorine for hydroxyl with O by substituent, computed (isolated molecules, 298.15 K, machine-learned potential, ±0.5 kcal/mol)**

{"substituent": "methylthio", "molecule": "CSCCC(Cl)C(F)F", "product": "CSCCC(O)C(F)F + Cl", "reaction_enthalpy_kcal_per_mol": 2.6}
{"substituent": "fluoro", "molecule": "FCCC(Cl)C(F)F", "product": "OC(CCF)C(F)F + Cl", "reaction_enthalpy_kcal_per_mol": 2.7}
{"substituent": "H", "molecule": "CCC(Cl)C(F)F", "product": "CCC(O)C(F)F + Cl", "reaction_enthalpy_kcal_per_mol": 2.7}
{"substituent": "ethynyl", "molecule": "C#CCCC(Cl)C(F)F", "product": "C#CCCC(O)C(F)F + Cl", "reaction_enthalpy_kcal_per_mol": 2.8}
{"substituent": "2-thienyl", "molecule": "FC(F)C(Cl)CCc1cccs1", "product": "OC(CCc1cccs1)C(F)F + Cl", "reaction_enthalpy_kcal_per_mol": 4.0}
{"substituent": "amino", "molecule": "NCCC(Cl)C(F)F", "product": "NCCC(O)C(F)F + Cl", "reaction_enthalpy_kcal_per_mol": 4.4}